Computed positions (Å) and forces (eV/Å, ±0.009), a distorted molecule. Atoms in the order of the SMILES, hydrogens last

CC(=O)C[C@@H](Br)Oc1ccccc1

Energy above the relaxed shape: 0.506 eV

atom x y z Fx Fy Fz
C1 3.763 1.169 1.041 -0.020 -0.460 0.094
C2 2.438 1.272 0.360 -0.100 -0.778 -1.640
O3 1.592 2.075 0.652 -0.178 0.207 0.303
C4 2.212 0.308 -0.875 2.648 2.343 -0.491
C5 0.797 0.161 -1.194 -2.018 1.331 -0.204
Br6 0.611 -0.616 -2.976 -0.110 -0.385 -0.304
O7 0.215 -0.582 -0.193 1.790 -0.794 0.094
C8 -1.100 -0.654 -0.028 -2.525 0.619 -0.254
C9 -2.036 0.011 -0.859 0.034 -0.969 1.617
C10 -3.398 -0.068 -0.562 1.078 -1.046 1.073
C11 -3.860 -0.816 0.508 2.999 -0.314 0.424
C12 -2.915 -1.476 1.333 -0.526 0.012 -0.020
C13 -1.552 -1.396 1.076 0.090 -0.099 -0.609
H14 4.605 1.111 0.347 -0.186 0.369 -0.061
H15 3.844 1.966 1.766 0.266 0.112 0.043
H16 3.788 0.204 1.543 -0.064 -0.097 0.284
H17 2.690 -0.638 -0.716 0.149 -0.579 0.157
H18 2.811 0.808 -1.766 -1.308 -0.911 1.683
H19 0.243 1.126 -1.282 0.732 -0.580 0.036
H20 -1.738 0.582 -1.684 0.479 0.620 -1.018
H21 -4.091 0.425 -1.151 -1.097 0.949 -1.192
H22 -4.855 -0.888 0.755 -2.115 -0.058 0.314
H23 -3.268 -2.062 2.192 0.204 0.272 -0.459
H24 -0.810 -1.964 1.631 -0.223 0.234 0.131

Bond to hydrogen, length, relaxed length, force on H away from its neighbour:
C1–H14 1.093 1.090 -0.124
C1–H15 1.080 1.086 0.131
C1–H16 1.088 1.092 0.216
C4–H17 1.072 1.089 0.601
C4–H18 1.184 1.091 -2.312
C5–H19 1.116 1.085 -0.868
C9–H20 1.047 1.079 1.277
C10–H21 1.035 1.081 1.866
C11–H22 1.028 1.080 2.127
C12–H23 1.098 1.080 -0.570
C13–H24 1.087 1.080 -0.208